## Calculated bond strengths of CSCC(=O)OC(C)=O (gas phase, 298.15 K, from a machine-learned potential, ±2 kJ/mol)

| bond | radicals formed | bond dissociation enthalpy (kJ/mol) |
| --- | --- | --- |
| C-H | [CH2]C(=O)OC(=O)CSC + [H] (hydrogen atom) | 413 |
| C-H | [CH2]SCC(=O)OC(C)=O + [H] (hydrogen atom) | 397 |
| C-C | CSCC(=O)O[C]=O + [CH3] (methyl radical) | 386 |
| C-O | CSC[C]=O + CC([O])=O | 376 |
| C-O | CSCC([O])=O + C[C]=O (acetyl radical) | 368 |
| C-H | CS[CH]C(=O)OC(C)=O + [H] (hydrogen atom) | 357 |
| C-C | [CH2]SC + CC(=O)O[C]=O | 343 |
| C-S | [CH3] (methyl radical) + CC(=O)OC(=O)C[S] | 315 |
| C-S | C[S] + [CH2]C(=O)OC(C)=O | 287 |